Enthalpies of isomers (computed, isolated molecules, 298.15 K):

**C14H21N (±0.03 eV)**

isomer: enthalpy above the lowest of these (eV)
C[C@H]1CCCC[C@@H]1CNc1ccccc1: 0.000
c1ccc(CC[C@H]2CCCCNC2)cc1: 0.478
c1ccc(CC[C@H]2CCCNCC2)cc1: 0.526

**C12H20F3NO (±0.03 eV)**

C[C@H](CC(=O)NC(F)(F)F)C1CCCCCC1: 0.000
CC(C)(C)[C@H](CC(F)(F)F)C(=O)NCC1CC1: 0.552
N[C@]12CCC[C@H](C(F)(F)F)CC[C@@H]1COCC2: 0.667
FC(F)(F)[C@H]1C[C@H](NCC2CCCCCC2)O1: 1.484
CC(C)[C@H]1NCC[C@]1(F)C(F)(F)OCC1CC1: 1.825

**C13H11NO3 (±0.012 eV)**

C=C(CO/C=C/C(=O)O)c1ccc(C#N)cc1: 0.000
C=C(CO/C=C\C(=O)O)c1ccc(C#N)cc1: 0.112

**C8H10N2O (±0.009 eV)**

Nc1ccc([C@H]2N[C@H]2O)cc1: 0.000
Nc1ccc([C@H]2N[C@@H]2O)cc1: 0.058

**C5H5NO4 (±0.02 eV)**

N#CCC(C(=O)O)C(=O)O: 0.000
N#CCOC(=O)OCC=O: 1.544
C#CNC(C(=O)O)C(=O)O: 2.009
O=[N+]([O-])OCc1ccco1: 5.398

**C4H10O2S2 (±0.016 eV)**

OCCCSSCO: 0.000
CCSCS(C)(=O)=O: 0.051
COCSSCCO: 0.411
C[S@](=O)[C@H](CO)CS: 0.612
COCSC[S@](C)=O: 1.157
CSCOC[S@](C)=O: 1.207

**C14H21NO6S (±0.04 eV)**

CCOc1ccc(S(N)(=O)=O)c(C(=O)O[C@H](O)CC(C)C)c1: 0.000
C=CCC(C)(C)NS(=O)(=O)c1c(O)coc1O[C@H](C)C(C)=O: 1.965

**C10H12N2O2S (±0.011 eV)**

O=C(c1cocn1)[C@H]1CC[C@H]2SCN[C@H]21: 0.000
O=C(c1cocn1)[C@H]1CC[C@@H]2SCN[C@@H]21: 0.027
O=C(c1cocn1)[C@H]1CC[C@@H]2SCN[C@H]21: 0.418
O=C(c1cocn1)[C@H]1CC[C@H]2SCN[C@@H]21: 0.419